Proton affinities (calculated, isolated molecules, 298.15 K, machine-learned potential, ±0.02 eV)

**COCC=CN(C)CF**

| ion formed | atom | proton affinity (eV) |
| --- | --- | --- |
| COCC=C[NH+](C)CF | N | 9.574 |

**COCC=CN(C)CS(C)=O**

| ion formed | atom | proton affinity (eV) |
| --- | --- | --- |
| COCC=CN(C)CS(C)=[OH+] | O | 9.765 |
| COCC=C[NH+](C)CS(C)=O | N | 9.729 |
| C[OH+]CC=CN(C)CS(C)=O | O | 9.697 |

**COCCN(C)C=CCCl**

| ion formed | atom | proton affinity (eV) |
| --- | --- | --- |
| COCC[NH+](C)C=CCCl | N | 9.823 |

**COCN(C)C=CC(N)=O**

| ion formed | atom | proton affinity (eV) |
| --- | --- | --- |
| COCN(C)C=CC(N)=[OH+] | O | 9.758 |
| COC[NH+](C)C=CC(N)=O | N | 9.710 |

**COCN(C)C=CC1CCC1**

| ion formed | atom | proton affinity (eV) |
| --- | --- | --- |
| COC[NH+](C)C=CC1CCC1 | N | 9.609 |

**COCN(C)C=Cc1ccc(C#N)cc1**

| ion formed | atom | proton affinity (eV) |
| --- | --- | --- |
| COC[NH+](C)C=Cc1ccc(C#N)cc1 | N | 9.228 |
| COCN(C)C=Cc1ccc(C#[NH+])cc1 | N | 9.029 |